**Proton affinities, calculated (isolated molecules, 298.15 K, ±0.5 kcal/mol)**

CCN1CCC(C(=O)O)CC1

ion formed	atom	proton affinity (kcal/mol)
CC[NH+]1CCC(C(=O)O)CC1	N	233.7

CC(C)(CN)C1CC1

ion formed	atom	proton affinity (kcal/mol)
CC(C)(C[NH3+])C1CC1	N	225.1

COCC(O)C(=O)CB(O)O

ion formed	atom	proton affinity (kcal/mol)
COCC(O)C(=[OH+])CB(O)O	O	206.7
C[OH+]CC(O)C(=O)CB(O)O	O	206.4
COCC([OH2+])C(=O)CB(O)O	O	198.8
COCC(O)C(=O)CB(O)[OH2+]	O	185.3

CC(=O)NCC(O)CC(C)(C)C

ion formed	atom	proton affinity (kcal/mol)
CC(=[OH+])NCC(O)CC(C)(C)C	O	225.2